Reaction enthalpies from bond strengths (computed, gas phase, 298.15 K, bond dissociation enthalpies in kJ/mol, machine-learned potential, ±2 kJ/mol)

C#CCC(=O)CCN + C (methane) → CN (methylamine) + C#CCC(=O)CC: ΔH 23.6 kJ/mol
  broken: N-C in C#CCC(=O)CCN 363.4, C-H in C (methane) 438.0
  formed: N-C in CN (methylamine) 352.4, C-H in C#CCC(=O)CC 425.4

C=C(C)CC(=O)OC + N (ammonia) → CN (methylamine) + C=CCC(=O)OC: ΔH 60.6 kJ/mol
  broken: C-C in C=C(C)CC(=O)OC 421.0, N-H in N (ammonia) 448.6
  formed: C-N in CN (methylamine) 352.4, C-H in C=CCC(=O)OC 456.6

C=CC(=O)CC(=C)C + S (hydrogen sulfide) → CS (methanethiol) + C=CCC(=O)C=C: ΔH 34.6 kJ/mol
  broken: C-C in C=CC(=O)CC(=C)C 417.6, S-H in S (hydrogen sulfide) 380.5
  formed: C-S in CS (methanethiol) 311.1, C-H in C=CCC(=O)C=C 452.4

C=CC(=O)CCC + Cl (hydrogen chloride) → C=CC(=O)Cl + CCC (propane): ΔH 7.5 kJ/mol
  broken: C-C in C=CC(=O)CCC 350.3, Cl-H in Cl (hydrogen chloride) 431.1
  formed: C-Cl in C=CC(=O)Cl 349.8, C-H in CCC (propane) 424.1

C=CC(=O)CCF + O (water) → C=CC(=O)C(O)CF + [H][H] (hydrogen): ΔH 78.6 kJ/mol
  broken: C-H in C=CC(=O)CCF 390.0, O-H in O (water) 496.4
  formed: C-O in C=CC(=O)C(O)CF 372.4, H-H in [H][H] (hydrogen) 435.4

C=CC(=O)CN(C)C + Cl (hydrogen chloride) → C=CC(=O)CN(C)CCl + [H][H] (hydrogen): ΔH 43.7 kJ/mol
  broken: C-H in C=CC(=O)CN(C)C 391.5, Cl-H in Cl (hydrogen chloride) 431.1
  formed: C-Cl in C=CC(=O)CN(C)CCl 343.5, H-H in [H][H] (hydrogen) 435.4